## Conformers of c1ccc(CCC[C@H]2CC[C@H]3CC[C@H]3C2)cc1, calculated (isolated molecules, atoms numbered as in the SMILES, hydrogens last, ±0.4 kJ/mol)

conformer	shape	energy above the lowest (kJ/mol)
1	C3-C4-C5-C6 -73°; C4-C5-C6-C7 -61°; C5-C6-C7-C8 -175°; C6-C7-C8-C9 180°	0.00
2	C3-C4-C5-C6 106°; C4-C5-C6-C7 -63°; C5-C6-C7-C8 -179°; C6-C7-C8-C9 60°	0.07
3	C3-C4-C5-C6 -74°; C4-C5-C6-C7 -63°; C5-C6-C7-C8 -175°; C6-C7-C8-C9 170°	0.85
4	C3-C4-C5-C6 113°; C4-C5-C6-C7 -57°; C5-C6-C7-C8 -57°; C6-C7-C8-C9 174°	0.94
5	C3-C4-C5-C6 -87°; C4-C5-C6-C7 -176°; C5-C6-C7-C8 -60°; C6-C7-C8-C9 -178°	1.47